Enthalpies of isomers, computed (gas phase, 298.15 K, ±0.9 kJ/mol)

C3H4BrNO2

isomer: relative enthalpy (kJ/mol)
C=NOC(=O)CBr: 166
N#CC(O)(O)CBr: 32
O=C(O)C/N=C\Br: 0

C6H11NO3

COC[C@H]1N[C@H]1OC(C)=O: 4
COC[C@H]1N[C@@H]1OC(C)=O: 0

C11H13F

CCC/C=C\c1cccc(F)c1: 8
CCC/C=C/c1cccc(F)c1: 0